Geometry and vibrations, calculated (gas phase, Å, at the energy minimum)

**Cc1ccc(CC(=O)O)o1, C7H8O3**

18
Cc1ccc(CC(=O)O)o1 C7H8O3
C -2.4495 1.0453 1.4138
C -1.4946 0.0519 0.8707
C -1.5785 -1.2719 0.5906
C -0.2959 -1.6626 0.0822
C 0.4697 -0.5464 0.0907
C 1.8617 -0.2647 -0.3216
C 1.9559 0.5408 -1.5972
O 1.0546 0.8005 -2.3441
O 3.2291 0.9358 -1.8150
O -0.2437 0.5104 0.5738
H -2.5640 1.8856 0.7303
H -3.4206 0.5785 1.5554
H -2.1090 1.4338 2.3728
H -2.4468 -1.8917 0.7271
H 0.0109 -2.6380 -0.2514
H 2.4076 0.2701 0.4562
H 2.3921 -1.2025 -0.4875
H 3.2212 1.4251 -2.6469

Frequencies (harmonic, cm-1): 35, 53, 84, 139, 209, 250, 314, 374, 384, 516, 608, 627, 638, 653, 675, 786, 800, 845, 886, 921, 976, 995, 1022, 1043, 1069, 1155, 1194, 1240, 1257, 1276, 1321, 1399, 1412, 1423, 1450, 1485, 1503, 1627, 1670, 1831, 3047, 3066, 3113, 3114, 3145, 3256, 3268, 3775
Zero-point energy: 88.5 kcal/mol
Entropy at 298.15 K (vibrations below 60 cm^-1 counted as 60): 407.3 J/(mol K)
Rotational constants (GHz): 3.147, 0.753, 0.687

**COC(=O)C(=O)/C=C/[C@H](O)[S@](C)=O, C7H10O5S**

23
COC(=O)C(=O)/C=C/[C@H](O)[S@](C)=O C7H10O5S
C 2.1860 0.6192 -4.0154
O 1.3098 -0.3380 -3.4035
C 1.5219 -0.5289 -2.1087
O 2.3551 0.0426 -1.4497
C 0.5924 -1.6153 -1.5562
O 0.3990 -2.6107 -2.2185
C -0.0145 -1.4319 -0.2291
C 0.1765 -0.3681 0.5571
C -0.5039 -0.2087 1.8761
O -1.2934 -1.2758 2.2662
S -1.6608 1.2539 1.7270
C -1.8580 1.5172 3.4896
O -2.9093 0.5775 1.2688
H 1.8680 0.6798 -5.0487
H 3.2150 0.2774 -3.9460
H 2.0930 1.5831 -3.5225
H -0.6585 -2.2422 0.0848
H 0.8426 0.4316 0.2587
H 0.2170 0.0298 2.6603
H -2.1656 -1.1191 1.8527
H -2.6800 2.2180 3.6095
H -0.9391 1.9440 3.8886
H -2.0930 0.5646 3.9588

Frequencies (harmonic, cm-1): 25, 30, 53, 72, 117, 138, 151, 161, 198, 212, 219, 244, 282, 294, 341, 361, 398, 438, 509, 598, 606, 626, 678, 706, 736, 814, 848, 896, 947, 960, 988, 1011, 1018, 1081, 1151, 1171, 1184, 1189, 1229, 1264, 1328, 1331, 1344, 1371, 1450, 1457, 1471, 1480, 1498, 1506, 1688, 1736, 1779, 3046, 3069, 3069, 3153, 3153, 3165, 3188, 3191, 3200, 3536
Zero-point energy: 107.4 kcal/mol
Entropy at 298.15 K (vibrations below 60 cm^-1 counted as 60): 511.2 J/(mol K)
Rotational constants (GHz): 1.412, 0.304, 0.281

**COC(=O)C(=O)/C=C\[C@H](O)[S@](C)=O, C7H10O5S**

23
COC(=O)C(=O)/C=C\[C@H](O)[S@](C)=O C7H10O5S
C -4.0606 -1.2281 -1.5960
O -2.9087 -0.7903 -0.8602
C -1.8507 -0.5298 -1.6122
O -1.8014 -0.6324 -2.8120
C -0.6507 -0.0712 -0.7702
O -0.7433 0.0034 0.4395
C 0.5582 0.2481 -1.5353
C 1.6558 0.7631 -0.9559
C 1.8184 1.0806 0.4949
O 2.9787 1.7907 0.7591
S 1.9762 -0.5319 1.4530
C 1.3275 0.1032 2.9988
O 3.4613 -0.6036 1.6252
H -4.3617 -0.4639 -2.3071
H -3.8338 -2.1464 -2.1306
H -4.8316 -1.3922 -0.8536
H 0.5275 0.0669 -2.5984
H 2.5247 0.9834 -1.5638
H 0.9472 1.5944 0.8958
H 3.6360 1.1228 1.0535
H 1.8527 1.0242 3.2433
H 1.5198 -0.6560 3.7523
H 0.2585 0.2650 2.8798

Frequencies (harmonic, cm-1): 22, 33, 63, 97, 120, 136, 152, 167, 211, 229, 247, 294, 319, 327, 341, 358, 435, 496, 522, 533, 577, 622, 630, 705, 791, 806, 862, 873, 958, 969, 984, 1016, 1062, 1070, 1122, 1150, 1152, 1185, 1218, 1223, 1320, 1326, 1344, 1440, 1458, 1464, 1470, 1482, 1498, 1505, 1646, 1730, 1784, 3049, 3070, 3102, 3153, 3160, 3164, 3179, 3192, 3226, 3448
Zero-point energy: 107.6 kcal/mol
Entropy at 298.15 K (vibrations below 60 cm^-1 counted as 60): 501.3 J/(mol K)
Rotational constants (GHz): 1.590, 0.339, 0.305

**NCS(=O)(=O)NCC(F)(F)F, C3H7F3N2O2S**

18
NCS(=O)(=O)NCC(F)(F)F C3H7F3N2O2S
N -2.0788 1.2480 -0.6548
C -0.8587 1.7368 -0.0923
S -0.2488 0.8034 1.3125
O -1.3198 0.6640 2.2494
O 1.0159 1.3581 1.6820
N -0.0118 -0.7082 0.7129
C 1.2846 -1.1501 0.2580
C 1.2563 -1.4659 -1.2199
F 2.4560 -1.8734 -1.6348
F 0.3761 -2.4315 -1.5014
F 0.9139 -0.3946 -1.9450
H -1.9531 0.3260 -1.0495
H -2.8065 1.2009 0.0453
H -0.9809 2.7462 0.2994
H -0.0567 1.7405 -0.8272
H -0.6146 -1.3849 1.1511
H 2.0222 -0.3686 0.4295
H 1.6047 -2.0469 0.7847

Frequencies (harmonic, cm-1): 30, 50, 69, 125, 171, 211, 229, 286, 312, 345, 370, 380, 396, 497, 529, 538, 562, 596, 665, 725, 830, 850, 854, 888, 987, 1140, 1151, 1160, 1180, 1192, 1215, 1308, 1320, 1331, 1380, 1395, 1435, 1455, 1462, 1485, 1674, 3078, 3085, 3144, 3145, 3517, 3608, 3623
Zero-point energy: 80.0 kcal/mol
Entropy at 298.15 K (vibrations below 60 cm^-1 counted as 60): 446.4 J/(mol K)
Rotational constants (GHz): 1.683, 0.601, 0.541

**CCO[C@]1(NC)NCC[C@@H](/C=N/O)[C@@H]1N(C)CN, C11H25N5O2**

43
CCO[C@]1(NC)NCC[C@@H](/C=N/O)[C@@H]1N(C)CN C11H25N5O2
C -1.1533 -0.2378 3.6681
C -1.6691 0.1920 2.3146
O -0.6170 -0.0058 1.3789
C -0.8924 0.4154 0.0372
N -1.1066 1.8436 0.0650
C -1.4716 2.4722 -1.1987
N -2.0606 -0.2053 -0.5276
C -2.0410 -1.6614 -0.4404
C -0.8607 -2.2006 -1.2257
C 0.4492 -1.5807 -0.7467
C 1.6298 -2.0398 -1.5439
N 1.4785 -2.8493 -2.5144
O 2.7220 -3.1363 -3.1108
C 0.3396 -0.0425 -0.7894
N 1.6084 0.6079 -0.5049
C 1.9150 1.7936 -1.2777
C 2.1212 0.6515 0.8397
N 1.6195 1.7714 1.6500
H -0.3072 0.3755 3.9758
H -0.8296 -1.2771 3.6411
H -1.9365 -0.1376 4.4184
H -1.9748 1.2388 2.3155
H -2.5381 -0.4135 2.0375
H -0.2652 2.2644 0.4455
H -0.8021 2.2334 -2.0309
H -2.4778 2.1822 -1.4879
H -1.4570 3.5505 -1.0524
H -2.8866 0.1870 -0.0938
H -2.9725 -2.0351 -0.8638
H -1.9785 -2.0137 0.5976
H -0.8131 -3.2857 -1.1352
H -0.9952 -1.9713 -2.2838
H 0.6208 -1.8721 0.2947
H 2.6170 -1.6652 -1.2908
H 2.4755 -3.7400 -3.8141
H 0.0974 0.2175 -1.8219
H 1.6790 1.6143 -2.3258
H 1.3929 2.6987 -0.9495
H 2.9860 1.9913 -1.2039
H 1.9151 -0.3082 1.3119
H 3.2047 0.7692 0.7636
H 2.3552 2.1604 2.2218
H 0.8799 1.4483 2.2571

Frequencies (harmonic, cm-1): 34, 47, 68, 84, 101, 128, 132, 143, 155, 162, 185, 198, 210, 218, 243, 252, 266, 268, 291, 300, 311, 331, 368, 373, 382, 385, 431, 472, 495, 528, 556, 578, 599, 690, 713, 766, 792, 824, 831, 864, 881, 904, 930, 938, 944, 955, 967, 979, 1014, 1033, 1058, 1079, 1094, 1105, 1109, 1131, 1144, 1150, 1158, 1159, 1181, 1188, 1192, 1202, 1218, 1258, 1278, 1284, 1289, 1294, 1302, 1333, 1337, 1358, 1394, 1395, 1400, 1404, 1423, 1425, 1427, 1435, 1463, 1466, 1482, 1486, 1487, 1491, 1494, 1501, 1506, 1509, 1518, 1526, 1543, 1549, 1632, 1696, 2978, 2994, 3007, 3010, 3024, 3031, 3042, 3053, 3059, 3063, 3075, 3086, 3094, 3095, 3104, 3107, 3120, 3127, 3136, 3141, 3493, 3522, 3526, 3617, 3850
Zero-point energy: 240.5 kcal/mol
Entropy at 298.15 K (vibrations below 60 cm^-1 counted as 60): 599.2 J/(mol K)
Rotational constants (GHz): 0.534, 0.317, 0.280

**C[Si](C)(C)n1c(C(F)(F)F)c(C=O)c(CCBr)c1S(C)(=O)=O, C12H17BrF3NO3SSi**

39
C[Si](C)(C)n1c(C(F)(F)F)c(C=O)c(CCBr)c1S(C)(=O)=O C12H17BrF3NO3SSi
C -1.8907 -2.6142 -1.3859
Si -0.2138 -1.8410 -1.3650
C 1.0889 -2.8561 -0.5054
C 0.4922 -1.6421 -3.0783
N -0.3104 -0.1722 -0.5761
C -0.3204 1.0301 -1.2352
C -0.8734 1.2121 -2.6181
F -1.7375 0.2425 -2.9339
F 0.0664 1.2500 -3.5685
F -1.5437 2.3650 -2.6994
C 0.0573 2.0651 -0.3928
C 0.2303 3.4784 -0.7568
O 0.4800 4.3446 0.0551
C 0.2754 1.4933 0.8900
C 0.6461 2.2346 2.1391
C -0.5591 2.9536 2.7203
Br -0.0427 3.9062 4.3345
C 0.0287 0.1434 0.7426
S -0.2331 -0.9503 2.0911
C 1.3667 -1.4356 2.6545
O -0.8221 -0.1846 3.1462
O -0.9181 -2.1013 1.5776
H -1.8235 -3.6043 -1.8415
H -2.2804 -2.7243 -0.3767
H -2.5884 -2.0210 -1.9754
H 2.0042 -2.2805 -0.3550
H 0.7661 -3.2930 0.4331
H 1.3414 -3.6684 -1.1905
H 1.3869 -1.0190 -3.0836
H 0.8009 -2.6459 -3.3795
H -0.1933 -1.2715 -3.8320
H 0.1484 3.7243 -1.8240
H 1.0391 1.5523 2.8890
H 1.4140 2.9683 1.9009
H -0.9415 3.7054 2.0392
H -1.3323 2.2543 3.0167
H 1.1897 -2.0817 3.5124
H 1.9102 -0.5459 2.9604
H 1.8915 -1.9704 1.8709

Frequencies (harmonic, cm-1): 28, 33, 42, 56, 87, 99, 116, 118, 122, 126, 144, 150, 152, 160, 168, 175, 185, 194, 203, 220, 230, 245, 248, 256, 284, 294, 304, 332, 342, 352, 369, 373, 417, 454, 498, 515, 532, 561, 576, 646, 654, 659, 697, 708, 714, 727, 734, 751, 757, 779, 793, 802, 810, 853, 871, 880, 893, 975, 979, 1000, 1014, 1062, 1070, 1156, 1182, 1184, 1188, 1206, 1242, 1252, 1273, 1290, 1298, 1311, 1314, 1352, 1359, 1374, 1390, 1439, 1454, 1457, 1462, 1463, 1468, 1472, 1476, 1477, 1480, 1482, 1499, 1521, 1579, 1736, 3004, 3032, 3038, 3039, 3065, 3081, 3099, 3109, 3118, 3121, 3134, 3154, 3164, 3173, 3175, 3193, 3195
Zero-point energy: 179.2 kcal/mol
Entropy at 298.15 K (vibrations below 60 cm^-1 counted as 60): 705.4 J/(mol K)
Rotational constants (GHz): 0.292, 0.131, 0.099